**Conformers, computed (gas phase, atoms numbered as in the SMILES, hydrogens last, ±0.4 kJ/mol)**

C[S@@](=O)[C@@H](Cc1cccs1)N=O:

| conformer | shape | energy above the lowest (kJ/mol) |
| --- | --- | --- |
| 1 | C1-S2-C4-C5 -168°; S2-C4-C5-C6 -63°; C4-C5-C6-C7 102°; S2-C4-N11-O12 -100° | 0.00 |
| 2 | C1-S2-C4-C5 -159°; S2-C4-C5-C6 -62°; C4-C5-C6-C7 99°; S2-C4-N11-O12 113° | 3.16 |
| 3 | C1-S2-C4-C5 -174°; S2-C4-C5-C6 -173°; C4-C5-C6-C7 -97°; S2-C4-N11-O12 -96° | 3.54 |
| 4 | C1-S2-C4-C5 -67°; S2-C4-C5-C6 -160°; C4-C5-C6-C7 101°; S2-C4-N11-O12 87° | 4.41 |
| 5 | C1-S2-C4-C5 -175°; S2-C4-C5-C6 -171°; C4-C5-C6-C7 87°; S2-C4-N11-O12 -97° | 5.89 |

Cc1ccc(F)cc1C(C)C:

| conformer | shape | energy above the lowest (kJ/mol) |
| --- | --- | --- |
| 1 | C7-C8-C9-C10 -62° | 0.00 |
| 2 | C7-C8-C9-C10 129° | 9.31 |

OB(O)C[SiH2]OC(F)(F)F:

| conformer | shape | energy above the lowest (kJ/mol) |
| --- | --- | --- |
| 1 | H11-O1-B2-O3 177°; O1-B2-O3-H12 -1°; O1-B2-C4-Si5 78°; B2-C4-Si5-O6 -66°; C4-Si5-O6-C7 -56° | 0.00 |
| 2 | H11-O1-B2-O3 1°; O1-B2-O3-H12 -175°; O1-B2-C4-Si5 123°; B2-C4-Si5-O6 59°; C4-Si5-O6-C7 -167° | 2.33 |

CCC(=O)N[C@@H]1C[C@H]2CSCC[C@@]2(N(C)c2cccc(NO)n2)C1:

| conformer | shape | energy above the lowest (kJ/mol) |
| --- | --- | --- |
| 1 | C1-C2-C3-O4 -50°; C2-C3-N5-C6 177°; C3-N5-C6-C7 -85°; C12-C13-N14-C15 -82°; C13-N14-C16-C17 160°; C7 on C8 equatorial; N14 on C13 equatorial; C24 on C13 axial | 0.00 |
| 2 | C1-C2-C3-O4 -51°; C2-C3-N5-C6 178°; C3-N5-C6-C7 58°; C12-C13-N14-C15 35°; C13-N14-C16-C17 -116°; C7 on C8 axial; N14 on C13 axial; C24 on C13 equatorial; hydrogen bond O22-H···O4 1.92 Å | 8.85 |
| 3 | C1-C2-C3-O4 -2°; C2-C3-N5-C6 -177°; C3-N5-C6-C7 -74°; C12-C13-N14-C15 -160°; C13-N14-C16-C17 -159°; C7 on C8 axial; N14 on C13 axial; C24 on C13 equatorial | 10.18 |
| 4 | C1-C2-C3-O4 7°; C2-C3-N5-C6 -172°; C3-N5-C6-C7 -157°; C12-C13-N14-C15 -90°; C13-N14-C16-C17 169° | 12.82 |
| 5 | C1-C2-C3-O4 -36°; C2-C3-N5-C6 177°; C3-N5-C6-C7 -73°; C12-C13-N14-C15 73°; C13-N14-C16-C17 114°; C7 on C8 axial; N14 on C13 axial; C24 on C13 equatorial | 14.97 |